Calculated bonds broken and formed (isolated molecules, 298.15 K, bond dissociation enthalpies in kJ/mol, machine-learned potential, ±3 kJ/mol)

CN(Cc1nn[nH]n1)C(=O)Oc1cccc2c1NCOC2 + chloromethane, CCl -> methane, C + CN(Cc1nn[nH]n1)C(=O)Oc1cc(Cl)cc2c1NCOC2: ΔH -21 kJ/mol
  broken: H-C in CN(Cc1nn[nH]n1)C(=O)Oc1cccc2c1NCOC2 475, C-Cl in chloromethane, CCl 350
  formed: H-C in methane, C 438, C-Cl in CN(Cc1nn[nH]n1)C(=O)Oc1cc(Cl)cc2c1NCOC2 408